Geometry (computed, gas phase, Å, at the energy minimum)

27
C7H16ClN3
H 1.3943 1.4466 -0.6850
H 3.1029 2.1641 0.9554
H -1.3544 -1.7151 -2.0755
H -3.1089 -0.1822 -0.9554
C -0.1142 0.8136 0.6032
C -2.8619 -0.4485 0.0721
N -0.8606 -0.9716 -2.5635
C -0.4266 -0.4522 -0.2325
H -2.8372 0.4649 0.6764
H -1.4964 -1.6360 1.0078
H -0.7481 1.6648 0.3624
C 2.0615 2.0468 1.2553
H 0.6519 -2.0328 0.7621
C 1.9735 -0.3503 0.3350
H 1.5889 3.0284 1.2163
H -1.1984 0.7479 -1.6779
N -1.6183 -1.2080 0.1012
H -0.0107 -1.3613 -2.9460
C 0.8295 -1.3137 -0.0368
H -3.6645 -1.0797 0.4459
Cl -0.4150 0.4623 2.3411
H 2.8121 -0.4128 -0.3559
H 2.0423 1.7006 2.2873
C 1.3662 1.0618 0.3357
H 2.3540 -0.5824 1.3300
H 1.0273 -1.8835 -0.9423
N -0.4891 0.0284 -1.6166

Structure: CN[C@]1(NN)CC[C@H](C)[C@@H]1Cl

35
C9H22N4
H 0.7109 -2.6533 -0.0285
H -1.0940 1.6037 0.4734
H 1.7511 -1.3603 2.9485
C 1.5305 -0.2311 -0.0608
H -1.3098 3.4121 -1.6132
N -0.4617 -2.8643 1.6097
C 0.3216 -0.7843 0.7164
H -0.0539 -3.6385 2.1133
H -0.4407 3.0017 -3.0915
H 1.2234 1.5198 0.8575
H 0.9284 2.9782 -0.7929
H -2.2930 1.0567 -0.6813
H -2.0109 2.2668 -2.7587
H 2.4251 -0.6831 0.3714
C 1.4363 -0.3178 2.8629
C -1.0779 2.5983 -2.3031
N 0.2611 -0.1340 2.0141
H -1.4591 -2.4641 -0.8708
H -0.2536 0.6410 -2.2738
H -1.1791 -3.2350 0.9961
C -0.3847 1.4600 -1.5625
H -1.7955 -0.7327 0.7561
H 2.2734 0.2612 2.4744
C -1.2676 -1.4368 -1.1805
C 1.0063 1.9354 -1.1109
H 1.2030 0.0658 3.8538
H -2.1402 -1.1050 -1.7440
N 0.5862 -2.2250 0.8823
C -1.2411 0.9599 -0.3968
H -0.5448 -0.5148 2.4935
H -0.4247 -1.4562 -1.8719
H 1.4885 -0.5605 -1.1016
H 1.6752 1.9261 -1.9763
C -1.0262 -0.5069 0.0106
N 1.6375 1.2172 -0.0151

Structure: CN[C@]1(NN)CNC[C@H](C)C[C@H]1C

39
C11H20BrN3O4
C -2.1210 -0.3006 -0.8505
H -1.2797 0.2300 -3.6299
C -1.3283 -0.8571 -3.6060
O 0.4162 -2.1813 -2.7063
C 1.5565 -1.3233 3.8232
H 1.6472 2.5217 -0.5394
C 0.9625 -0.1837 3.0402
Br -1.5375 2.8097 0.1582
C 0.1537 0.5605 0.8508
N 1.5910 -0.8494 -0.5060
H 0.7553 -1.3682 1.4031
C -2.3434 0.0833 0.5996
H -0.6773 -1.8308 -0.4369
C -0.7416 -0.9263 -1.0484
H 0.8252 1.3993 1.0340
H 0.9476 -1.4875 4.7093
N 0.5311 1.0315 -1.6285
C -1.2921 1.0342 1.1238
H -2.2525 0.5744 -1.4881
H 2.5503 -1.0317 4.1549
H 3.0714 -0.5480 0.6417
C 0.4098 0.0123 -0.5938
H 1.3633 2.8131 -2.2557
H 2.5496 1.6091 -1.7539
H -2.8829 -1.0212 -1.1493
H -3.3241 0.5275 0.7571
O -1.5314 1.2662 2.4440
H -2.2777 -0.8043 1.2354
C 1.5842 2.0433 -1.5197
O 0.9040 0.9507 3.5051
H -0.9664 -1.2651 -4.5441
O 2.7313 -0.0656 -0.1153
C -0.4721 -1.3834 -2.4875
H -2.3706 -1.1406 -3.4587
H -0.6960 1.5025 2.8901
H 1.8020 -1.1887 -1.4389
H 1.6139 -2.2473 3.2526
H -0.3516 1.5231 -1.6781
N 0.4803 -0.4886 1.8119

Structure: CN[C@]1(NO)[C@H](C(C)=O)CC[C@](O)(Br)[C@H]1NC(C)=O